Conformers (calculated, isolated molecules, atoms numbered as in the SMILES, hydrogens last, ±0.4 kJ/mol):

NS(=O)(=O)[C@@H]1CNC[C@@H]([N+](=O)[O-])C1

conformer: shape | ΔE (kJ/mol)
- 1: H14-N1-S2-O3 -10°; N1-S2-C5-C6 -174°; C8-C9-N10-O11 126°; S2 on C5 equatorial; N10 on C9 axial | 0.0
- 2: H14-N1-S2-O3 1°; N1-S2-C5-C6 -63°; C8-C9-N10-O11 -95°; S2 on C5 equatorial; N10 on C9 axial | 1.3
- 3: H14-N1-S2-O3 124°; N1-S2-C5-C6 -175°; C8-C9-N10-O11 71°; S2 on C5 equatorial; N10 on C9 axial | 1.5
- 4: H14-N1-S2-O3 4°; N1-S2-C5-C6 -63°; C8-C9-N10-O11 -57°; S2 on C5 equatorial; N10 on C9 axial | 1.5
- 5: H14-N1-S2-O3 -2°; N1-S2-C5-C6 64°; C8-C9-N10-O11 124°; S2 on C5 equatorial; N10 on C9 axial | 3.4

NS(=O)(=O)[C@@H]1CNC[C@@H]2CCCCCC[C@@]21CN[C@@H]1CCCCN1

- 1: H25-N1-S2-O3 7°; N1-S2-C5-C6 -152°; C15-C16-C17-N18 -57°; C16-C17-N18-C19 -159°; C17-N18-C19-C20 -162°; S2 on C5 axial; C10 on C9 axial; C15 on C16 equatorial; C17 on C16 axial; N18 on C19 equatorial | 0.0
- 2: H25-N1-S2-O3 65°; N1-S2-C5-C6 75°; C15-C16-C17-N18 -58°; C16-C17-N18-C19 -165°; C17-N18-C19-C20 72°; S2 on C5 axial; C10 on C9 axial; C15 on C16 equatorial; C17 on C16 axial; N18 on C19 equatorial; hydrogen bond N1-H···N7 2.27 Å | 2.5
- 3: H25-N1-S2-O3 11°; N1-S2-C5-C6 -71°; C15-C16-C17-N18 -174°; C16-C17-N18-C19 163°; C17-N18-C19-C20 -178° | 16.9
- 4: H25-N1-S2-O3 -1°; N1-S2-C5-C6 -45°; C15-C16-C17-N18 -60°; C16-C17-N18-C19 -165°; C17-N18-C19-C20 -72°; S2 on C5 axial; C10 on C9 axial; C15 on C16 equatorial; C17 on C16 axial; N18 on C19 equatorial | 18.2
- 5: H25-N1-S2-O3 -167°; N1-S2-C5-C6 -176°; C15-C16-C17-N18 -172°; C16-C17-N18-C19 175°; C17-N18-C19-C20 -178° | 29.2

NS(=O)(=O)[C@@H]1CNC[C@@H]2CCCCCC[C@@]21CN[C@H]1CCCCN1

- 1: H25-N1-S2-O3 126°; N1-S2-C5-C6 -153°; C15-C16-C17-N18 -57°; C16-C17-N18-C19 -157°; C17-N18-C19-C20 -50°; S2 on C5 axial; C10 on C9 axial; C15 on C16 equatorial; C17 on C16 axial; N18 on C19 equatorial | 0.0
- 2: H25-N1-S2-O3 121°; N1-S2-C5-C6 -43°; C15-C16-C17-N18 -59°; C16-C17-N18-C19 -170°; C17-N18-C19-C20 177° | 22.9
- 3: H25-N1-S2-O3 138°; N1-S2-C5-C6 -154°; C15-C16-C17-N18 178°; C16-C17-N18-C19 -166°; C17-N18-C19-C20 77°; S2 on C5 axial; C10 on C9 axial; C15 on C16 equatorial; C17 on C16 axial; N18 on C19 axial | 28.6
- 4: H25-N1-S2-O3 13°; N1-S2-C5-C6 -66°; C15-C16-C17-N18 180°; C16-C17-N18-C19 166°; C17-N18-C19-C20 64° | 33.7

NS(=O)(=O)[C@@H]1CNC[C@H]2CCCCCC[C@@]21CN[C@@H]1CCCCN1

- 1: H25-N1-S2-O3 -164°; N1-S2-C5-C6 68°; C15-C16-C17-N18 -48°; C16-C17-N18-C19 -112°; C17-N18-C19-C20 -161°; S2 on C5 axial; C10 on C9 equatorial; C15 on C16 equatorial; C17 on C16 axial; N18 on C19 axial; hydrogen bond N1-H···N7 2.28 Å | 0.0
- 2: H25-N1-S2-O3 -17°; N1-S2-C5-C6 -39°; C15-C16-C17-N18 -64°; C16-C17-N18-C19 155°; C17-N18-C19-C20 -78°; S2 on C5 axial; C10 on C9 equatorial; C15 on C16 equatorial; C17 on C16 axial; N18 on C19 axial | 0.2
- 3: H25-N1-S2-O3 -163°; N1-S2-C5-C6 68°; C15-C16-C17-N18 -176°; C16-C17-N18-C19 168°; C17-N18-C19-C20 180°; S2 on C5 axial; C10 on C9 equatorial; C15 on C16 equatorial; C17 on C16 axial; N18 on C19 axial; hydrogen bond N1-H···N7 2.16 Å | 0.8
- 4: H25-N1-S2-O3 -137°; N1-S2-C5-C6 -42°; C15-C16-C17-N18 60°; C16-C17-N18-C19 -155°; C17-N18-C19-C20 -164°; S2 on C5 axial; C10 on C9 equatorial; C15 on C16 equatorial; C17 on C16 axial; N18 on C19 axial | 7.6
- 5: H25-N1-S2-O3 -118°; N1-S2-C5-C6 -71°; C15-C16-C17-N18 170°; C16-C17-N18-C19 148°; C17-N18-C19-C20 44° | 8.1